Conformers of CO[C@@](O)(C[Si](C)(C)C)[C@@H]1CO1, calculated (gas phase, atoms numbered as in the SMILES, hydrogens last, ±0.4 kJ/mol)

conformer: shape | energy above the lowest (kJ/mol)
1: C1-O2-C3-O4 57°; O2-C3-O4-H16 -90°; O2-C3-C5-Si6 -49°; C3-C5-Si6-C7 -38°; O2-C3-C10-C11 164°; hydrogen bond O4-H···O12 2.06 Å | 0.0
2: C1-O2-C3-O4 -59°; O2-C3-O4-H16 -74°; O2-C3-C5-Si6 58°; C3-C5-Si6-C7 70°; O2-C3-C10-C11 159°; hydrogen bond O4-H···O12 2.10 Å | 3.9
3: C1-O2-C3-O4 -62°; O2-C3-O4-H16 -65°; O2-C3-C5-Si6 176°; C3-C5-Si6-C7 -73°; O2-C3-C10-C11 148°; hydrogen bond O4-H···O12 2.20 Å | 5.9
4: C1-O2-C3-O4 59°; O2-C3-O4-H16 -84°; O2-C3-C5-Si6 -177°; C3-C5-Si6-C7 50°; O2-C3-C10-C11 157°; hydrogen bond O4-H···O12 2.12 Å | 9.0
5: C1-O2-C3-O4 173°; O2-C3-O4-H16 -64°; O2-C3-C5-Si6 -56°; C3-C5-Si6-C7 -64°; O2-C3-C10-C11 144° | 14.1